## Reaction enthalpies from bond strengths, computed (gas phase, 298.15 K, bond dissociation enthalpies in kcal/mol, ±0.5 kcal/mol)

O=CN1CCC(O)C1 + hydrogen sulfide (S) → OC1CCN(S)C1 + formaldehyde (C=O); broken N-C in O=CN1CCC(O)C1 92.2, S-H in hydrogen sulfide (S) 90.9; formed N-S in OC1CCN(S)C1 60.4, C-H in formaldehyde (C=O) 88.1; ΔH 183.1 - 148.5 = 34.6 kcal/mol

O=CN1CCCC1 + methane (C) → CN1CCCC1 + formaldehyde (C=O); broken N-C in O=CN1CCCC1 92.0, C-H in methane (C) 104.7; formed N-C in CN1CCCC1 77.2, C-H in formaldehyde (C=O) 88.1; ΔH 196.7 - 165.3 = 31.4 kcal/mol

O=[N+]([O-])N1CCC(O)C1 + hydrogen sulfide (S) → O=[N+]([O-])N1CCC(S)C1 + water (O); broken C-O in O=[N+]([O-])N1CCC(O)C1 94.5, S-H in hydrogen sulfide (S) 90.9; formed C-S in O=[N+]([O-])N1CCC(S)C1 72.3, O-H in water (O) 118.6; ΔH 185.4 - 190.9 = -5.5 kcal/mol